# Enthalpies of homolysis (calculated, isolated molecules, 298.15 K, ±0.02 eV)

## NC1C2CCCC12

| bond | radicals formed | enthalpy of homolysis (eV) |
| --- | --- | --- |
| C-N | [NH2] (amino radical) + [CH]1C2CCCC12 | 4.062 |
| N-H | [NH]C1C2CCCC12 + [H] (hydrogen atom) | 4.118 |
| C-H | NC1C2[CH]CCC12 + [H] (hydrogen atom) | 4.173 |
| C-H | NC1C2C[CH]CC12 + [H] (hydrogen atom) | 4.212 |
| C-H | N[C]1C2CCCC12 + [H] (hydrogen atom) | 4.242 |
| C-H | NC1[C]2CCCC21 + [H] (hydrogen atom) | 4.751 |

## O=C(O)C1C2CCCC21

| bond | radicals formed | enthalpy of homolysis (eV) |
| --- | --- | --- |
| C-H | O=C(O)C1C2[CH]CCC21 + [H] (hydrogen atom) | 4.191 |
| C-H | O=C(O)C1C2C[CH]CC21 + [H] (hydrogen atom) | 4.229 |
| C-C | O=[C]O + [CH]1C2CCCC12 | 4.476 |
| C-H | O=C(O)[C]1C2CCCC12 + [H] (hydrogen atom) | 4.637 |
| O-H | [O]C(=O)C1C2CCCC21 + [H] (hydrogen atom) | 4.742 |
| C-O | O=[C]C1C2CCCC12 + [OH] (hydroxyl radical) | 4.744 |
| C-H | O=C(O)C1[C]2CCCC21 + [H] (hydrogen atom) | 4.834 |

## O=CC1C2CCCC12

| bond | radicals formed | enthalpy of homolysis (eV) |
| --- | --- | --- |
| C-H | O=[C]C1C2CCCC12 + [H] (hydrogen atom) | 3.879 |
| C-C | [CH]=O (formyl radical) + [CH]1C2CCCC12 | 4.080 |
| C-H | O=CC1C2[CH]CCC21 + [H] (hydrogen atom) | 4.168 |
| C-H | O=CC1C2C[CH]CC12 + [H] (hydrogen atom) | 4.227 |
| C-H | O=C[C]1C2CCCC12 + [H] (hydrogen atom) | 4.484 |
| C-H | O=CC1[C]2CCCC21 + [H] (hydrogen atom) | 4.827 |

## OCC1C2CCCC12

| bond | radicals formed | enthalpy of homolysis (eV) |
| --- | --- | --- |
| C-O | [OH] (hydroxyl radical) + [CH2]C1C2CCCC12 | 3.970 |
| C-C | [CH2]O + [CH]1C2CCCC12 | 4.102 |
| C-H | O[CH]C1C2CCCC12 + [H] (hydrogen atom) | 4.134 |
| C-H | OCC1C2[CH]CCC21 + [H] (hydrogen atom) | 4.189 |
| C-H | OCC1C2C[CH]CC12 + [H] (hydrogen atom) | 4.227 |
| O-H | [O]CC1C2CCCC12 + [H] (hydrogen atom) | 4.555 |
| C-H | OC[C]1C2CCCC12 + [H] (hydrogen atom) | 4.584 |
| C-H | OCC1[C]2CCCC21 + [H] (hydrogen atom) | 4.730 |